Bond dissociation enthalpies, calculated (isolated molecules, 298.15 K, machine-learned potential, ±0.02 eV)

OCc1ccc2cc(Br)oc2c1

bond,radicals formed,bond dissociation enthalpy (eV)
C-O,[OH] + [CH2]c1ccc2cc(Br)oc2c1,3.496
C-C,[CH2]O + Brc1cc2cc[c]cc2o1,4.319
C-Br,OCc1ccc2c[c]oc2c1 + [Br],3.731
O-H,[O]Cc1ccc2cc(Br)oc2c1 + [H],4.548
C-H,O[CH]c1ccc2cc(Br)oc2c1 + [H],3.574
C-H,OCc1[c]cc2cc(Br)oc2c1 + [H],4.929
C-H,OCc1c[c]c2cc(Br)oc2c1 + [H],4.927
C-H,OCc1ccc2[c]c(Br)oc2c1 + [H],5.259
C-H,OCc1[c]c2oc(Br)cc2cc1 + [H],5.003

OCc1ccc2cc(C3CC3)oc2c1

bond,radicals formed,bond dissociation enthalpy (eV)
C-O,[OH] + [CH2]c1ccc2cc(C3CC3)oc2c1,3.489
C-C,[CH2]O + [c]1ccc2cc(C3CC3)oc2c1,4.348
C-C,OCc1ccc2c[c]oc2c1 + [CH]1CC1,5.316
O-H,[O]Cc1ccc2cc(C3CC3)oc2c1 + [H],4.566
C-H,O[CH]c1ccc2cc(C3CC3)oc2c1 + [H],3.622
C-H,OCc1[c]cc2cc(C3CC3)oc2c1 + [H],4.932
C-H,OCc1c[c]c2cc(C3CC3)oc2c1 + [H],4.911
C-H,OCc1ccc2[c]c(C3CC3)oc2c1 + [H],5.217
C-H,OCc1ccc2cc([C]3CC3)oc2c1 + [H],4.167
C-H,OCc1ccc2cc(C3[CH]C3)oc2c1 + [H],4.719
C-H,OCc1[c]c2oc(C3CC3)cc2cc1 + [H],4.983